Bond dissociation enthalpy by substituent (calculated, gas phase, 298.15 K, from a machine-learned potential, ±2 kJ/mol)

substituent: molecule, product, bond dissociation enthalpy (kJ/mol)
dimethylamino: CN(C)c1cccc2cc(-c3ccccc3)[nH]c12, CN(C)c1c[c]cc2cc(-c3ccccc3)[nH]c12 + [H], 470.9
methoxy: COc1cccc2cc(-c3ccccc3)[nH]c12, COc1c[c]cc2cc(-c3ccccc3)[nH]c12 + [H], 471.7
amino: Nc1cccc2cc(-c3ccccc3)[nH]c12, Nc1c[c]cc2cc(-c3ccccc3)[nH]c12 + [H], 471.8
cyclopropyl: c1ccc(-c2cc3cccc(C4CC4)c3[nH]2)cc1, [c]1cc(C2CC2)c2[nH]c(-c3ccccc3)cc2c1 + [H], 472.1
ethyl: CCc1cccc2cc(-c3ccccc3)[nH]c12, CCc1c[c]cc2cc(-c3ccccc3)[nH]c12 + [H], 472.2
isopropyl: CC(C)c1cccc2cc(-c3ccccc3)[nH]c12, CC(C)c1c[c]cc2cc(-c3ccccc3)[nH]c12 + [H], 472.4
methylthio: CSc1cccc2cc(-c3ccccc3)[nH]c12, CSc1c[c]cc2cc(-c3ccccc3)[nH]c12 + [H], 472.4
methyl: Cc1cccc2cc(-c3ccccc3)[nH]c12, Cc1c[c]cc2cc(-c3ccccc3)[nH]c12 + [H], 472.4
aminomethyl: NCc1cccc2cc(-c3ccccc3)[nH]c12, NCc1c[c]cc2cc(-c3ccccc3)[nH]c12 + [H], 472.4
hydroxy: Oc1cccc2cc(-c3ccccc3)[nH]c12, Oc1c[c]cc2cc(-c3ccccc3)[nH]c12 + [H], 472.6
H: c1ccc(-c2cc3ccccc3[nH]2)cc1, [c]1ccc2[nH]c(-c3ccccc3)cc2c1 + [H], 472.7
mercapto: Sc1cccc2cc(-c3ccccc3)[nH]c12, Sc1c[c]cc2cc(-c3ccccc3)[nH]c12 + [H], 472.8
hydroxymethyl: OCc1cccc2cc(-c3ccccc3)[nH]c12, OCc1c[c]cc2cc(-c3ccccc3)[nH]c12 + [H], 472.9
vinyl: C=Cc1cccc2cc(-c3ccccc3)[nH]c12, C=Cc1c[c]cc2cc(-c3ccccc3)[nH]c12 + [H], 473.1
bromo: Brc1cccc2cc(-c3ccccc3)[nH]c12, Brc1c[c]cc2cc(-c3ccccc3)[nH]c12 + [H], 473.2
chloro: Clc1cccc2cc(-c3ccccc3)[nH]c12, Clc1c[c]cc2cc(-c3ccccc3)[nH]c12 + [H], 473.5
carbamoyl: NC(=O)c1cccc2cc(-c3ccccc3)[nH]c12, NC(=O)c1c[c]cc2cc(-c3ccccc3)[nH]c12 + [H], 473.7
acetyl: CC(=O)c1cccc2cc(-c3ccccc3)[nH]c12, CC(=O)c1c[c]cc2cc(-c3ccccc3)[nH]c12 + [H], 473.7
fluoro: Fc1cccc2cc(-c3ccccc3)[nH]c12, Fc1c[c]cc2cc(-c3ccccc3)[nH]c12 + [H], 473.9
nitro: O=[N+]([O-])c1cccc2cc(-c3ccccc3)[nH]c12, O=[N+]([O-])c1c[c]cc2cc(-c3ccccc3)[nH]c12 + [H], 476.1

cyclopropyl: c1ccc2[nH]c(C3CC3)nc2c1, [c]1cccc2[nH]c(C3CC3)nc12 + [H], 472.2
aminomethyl: NCc1nc2ccccc2[nH]1, NCc1nc2[c]cccc2[nH]1 + [H], 478.3
dimethylamino: CN(C)c1nc2ccccc2[nH]1, CN(C)c1nc2[c]cccc2[nH]1 + [H], 478.3
benzyl: c1ccc(Cc2nc3ccccc3[nH]2)cc1, [c]1cccc2[nH]c(Cc3ccccc3)nc12 + [H], 478.4
isopropyl: CC(C)c1nc2ccccc2[nH]1, CC(C)c1nc2[c]cccc2[nH]1 + [H], 478.5
ethyl: CCc1nc2ccccc2[nH]1, CCc1nc2[c]cccc2[nH]1 + [H], 478.6
acetamido: CC(=O)Nc1nc2ccccc2[nH]1, CC(=O)Nc1nc2[c]cccc2[nH]1 + [H], 478.7
hydroxymethyl: OCc1nc2ccccc2[nH]1, OCc1nc2[c]cccc2[nH]1 + [H], 478.8
H: c1ccc2[nH]cnc2c1, [c]1cccc2[nH]cnc12 + [H], 479.1
phenyl: c1ccc(-c2nc3ccccc3[nH]2)cc1, [c]1cccc2[nH]c(-c3ccccc3)nc12 + [H], 479.1
mercapto: Sc1nc2ccccc2[nH]1, Sc1nc2[c]cccc2[nH]1 + [H], 479.5
carbamoyl: NC(=O)c1nc2ccccc2[nH]1, NC(=O)c1nc2[c]cccc2[nH]1 + [H], 479.5
acetoxy: CC(=O)Oc1nc2ccccc2[nH]1, CC(=O)Oc1nc2[c]cccc2[nH]1 + [H], 479.5
acetyl: CC(=O)c1nc2ccccc2[nH]1, CC(=O)c1nc2[c]cccc2[nH]1 + [H], 479.8
ethynyl: C#Cc1nc2ccccc2[nH]1, C#Cc1nc2[c]cccc2[nH]1 + [H], 480.0
methoxycarbonyl: COC(=O)c1nc2ccccc2[nH]1, COC(=O)c1nc2[c]cccc2[nH]1 + [H], 480.1
formyl: O=Cc1nc2ccccc2[nH]1, O=Cc1nc2[c]cccc2[nH]1 + [H], 480.5
carboxy: O=C(O)c1nc2ccccc2[nH]1, O=C(O)c1nc2[c]cccc2[nH]1 + [H], 480.7
methylsulfonyl: CS(=O)(=O)c1nc2ccccc2[nH]1, CS(=O)(=O)c1nc2[c]cccc2[nH]1 + [H], 480.8
cyano: N#Cc1nc2ccccc2[nH]1, N#Cc1nc2[c]cccc2[nH]1 + [H], 481.6